Isomers, calculated (isolated molecules, 298.15 K, ±0.19 kcal/mol)

C10H13NO2S

isomer: relative enthalpy (kcal/mol)
C[S@@](=O)C[C@@H](Cc1ccccc1)N=O: 0.8
C[S@@](=O)C[C@H](Cc1ccccc1)N=O: 0.0

C5H6F2O2

O=C(/C=C/CO)C(F)F: 0.0
O=C(/C=C\CO)C(F)F: 1.3

C5H6FNO

NC(=O)/C=C/C=C/F: 0.0
NC(=O)/C=C\C=C\F: 1.3
NC(=O)/C=C\C=C/F: 0.9
NC(=O)/C=C/C=C\F: 0.4